Proton affinities, calculated (isolated molecules, 298.15 K, ±1.8 kJ/mol)

CC(=O)OC1C=COC1

ion formed,atom,proton affinity (kJ/mol)
CC(=[OH+])OC1C=COC1,O,840.6

CCC1C=COC1

ion formed,atom,proton affinity (kJ/mol)
CCC1C=C[OH+]C1,O,792.8

CN(C)C1C=COC1

ion formed,atom,proton affinity (kJ/mol)
C[NH+](C)C1C=COC1,N,957.2
CN(C)C1C=C[OH+]C1,O,785.3

ClCC1C=COC1

ion formed,atom,proton affinity (kJ/mol)
ClCC1C=C[OH+]C1,O,788.9

FC(F)(F)C1C=COC1

ion formed,atom,proton affinity (kJ/mol)
FC(F)(F)C1C=C[OH+]C1,O,746.1

FC1C=COC1

ion formed,atom,proton affinity (kJ/mol)
FC1C=C[OH+]C1,O,741.6

FCC1C=COC1

ion formed,atom,proton affinity (kJ/mol)
FCC1C=C[OH+]C1,O,788.0

N#CC1C=COC1

ion formed,atom,proton affinity (kJ/mol)
[NH+]#CC1C=COC1,N,793.0
N#CC1C=C[OH+]C1,O,726.3